Conformers (calculated, gas phase, atoms numbered as in the SMILES, hydrogens last, ±0.4 kJ/mol)

OCCC/C(Br)=N/O

conformer: shape | energy above the lowest (kJ/mol)
1: H9-O1-C2-C3 77°; O1-C2-C3-C4 -53°; C2-C3-C4-C5 -52°; C3-C4-C5-Br6 -74°; C5-N7-O8-H16 -178° | 0.00
2: H9-O1-C2-C3 -171°; O1-C2-C3-C4 63°; C2-C3-C4-C5 63°; C3-C4-C5-Br6 64°; C5-N7-O8-H16 179° | 4.14
3: H9-O1-C2-C3 -179°; O1-C2-C3-C4 61°; C2-C3-C4-C5 177°; C3-C4-C5-Br6 -67°; C5-N7-O8-H16 -180° | 5.84
4: H9-O1-C2-C3 -180°; O1-C2-C3-C4 -62°; C2-C3-C4-C5 179°; C3-C4-C5-Br6 -68°; C5-N7-O8-H16 -179° | 6.20
5: H9-O1-C2-C3 -69°; O1-C2-C3-C4 69°; C2-C3-C4-C5 -74°; C3-C4-C5-Br6 -72°; C5-N7-O8-H16 -178° | 6.78

OCCC/C(Br)=N\O

1: H9-O1-C2-C3 -78°; O1-C2-C3-C4 59°; C2-C3-C4-C5 60°; C3-C4-C5-Br6 77°; C5-N7-O8-H16 -178°; hydrogen bond O1-H···O8 2.07 Å | 0.00
2: H9-O1-C2-C3 -76°; O1-C2-C3-C4 64°; C2-C3-C4-C5 -81°; C3-C4-C5-Br6 -77°; C5-N7-O8-H16 176°; hydrogen bond O1-H···O8 2.02 Å | 7.34
3: H9-O1-C2-C3 155°; O1-C2-C3-C4 -68°; C2-C3-C4-C5 -69°; C3-C4-C5-Br6 -74°; C5-N7-O8-H16 175° | 10.11
4: H9-O1-C2-C3 180°; O1-C2-C3-C4 61°; C2-C3-C4-C5 179°; C3-C4-C5-Br6 86°; C5-N7-O8-H16 -178° | 10.69
5: H9-O1-C2-C3 66°; O1-C2-C3-C4 61°; C2-C3-C4-C5 -175°; C3-C4-C5-Br6 84°; C5-N7-O8-H16 -179° | 11.04

OCCC/C(Cc1ccccc1)=N/O

1: H15-O1-C2-C3 74°; O1-C2-C3-C4 -52°; C2-C3-C4-C5 -51°; C3-C4-C5-C6 -79°; C4-C5-C6-C7 -77°; hydrogen bond O1-H···N13 2.25 Å | 0.00
2: H15-O1-C2-C3 92°; O1-C2-C3-C4 -61°; C2-C3-C4-C5 -63°; C3-C4-C5-C6 139°; C4-C5-C6-C7 -74° | 1.36

OCCC/C(Cc1ccccc1)=N\O

1: H15-O1-C2-C3 52°; O1-C2-C3-C4 62°; C2-C3-C4-C5 -163°; C3-C4-C5-C6 100°; C4-C5-C6-C7 -58° | 0.00
2: H15-O1-C2-C3 -79°; O1-C2-C3-C4 69°; C2-C3-C4-C5 -76°; C3-C4-C5-C6 -87°; C4-C5-C6-C7 65°; hydrogen bond O1-H···O14 1.96 Å | 0.16
3: H15-O1-C2-C3 65°; O1-C2-C3-C4 55°; C2-C3-C4-C5 56°; C3-C4-C5-C6 -103°; C4-C5-C6-C7 -63° | 2.27
4: H15-O1-C2-C3 -178°; O1-C2-C3-C4 64°; C2-C3-C4-C5 -175°; C3-C4-C5-C6 97°; C4-C5-C6-C7 68° | 5.07
5: H15-O1-C2-C3 71°; O1-C2-C3-C4 -65°; C2-C3-C4-C5 179°; C3-C4-C5-C6 -94°; C4-C5-C6-C7 -66° | 6.50

O/N=C(/Br)CC1CCC1

1: H10-O1-N2-C3 -178°; N2-C3-C5-C6 -106°; C3-C5-C6-C7 66° | 0.00
2: H10-O1-N2-C3 -178°; N2-C3-C5-C6 -83°; C3-C5-C6-C7 -69° | 1.46
3: H10-O1-N2-C3 178°; N2-C3-C5-C6 107°; C3-C5-C6-C7 -167° | 2.12
4: H10-O1-N2-C3 -178°; N2-C3-C5-C6 -79°; C3-C5-C6-C7 -173° | 5.89

O/N=C(\Br)CC1CCC1

1: H10-O1-N2-C3 -179°; N2-C3-C5-C6 112°; C3-C5-C6-C7 -171° | 0.00
2: H10-O1-N2-C3 179°; N2-C3-C5-C6 -110°; C3-C5-C6-C7 168° | 2.59
3: H10-O1-N2-C3 179°; N2-C3-C5-C6 -108°; C3-C5-C6-C7 178° | 2.99
4: H10-O1-N2-C3 0°; N2-C3-C5-C6 -111°; C3-C5-C6-C7 66° | 4.83
5: H10-O1-N2-C3 178°; N2-C3-C5-C6 -90°; C3-C5-C6-C7 -47° | 7.18